**Interaction energies, computed (gas phase, molecules kept rigid in the shapes that they have in contact, zero with the same shapes far apart, ±0.4 kJ/mol)**

O=S(=O)(O)CCl and CS, H···S:

distance (Å): interaction energy (kJ/mol)
1.74: -19.6
1.94: -42.4
2.14: -47.5
2.34: -44.6
2.54: -38.9
2.84: -29.4
3.14: -21.5
3.64: -12.6
4.14: -7.6
5.14: -3.3
6.14: -1.5
8.14: -0.5

N#CC1CCC1 and N, N···N:

2.90: -11.1
3.10: -16.8
3.30: -18.1
3.50: -17.4
3.70: -15.8
4.00: -13.0
4.30: -10.3
4.80: -6.9
5.30: -4.6
6.30: -2.2
7.30: -1.2
9.30: -0.5